Calculated positions (Å), relaxed molecules. Atoms in no particular order

22
C8H11OPS
C -2.046 2.648 0.793
C -0.161 0.681 0.414
C 3.454 -2.390 -0.847
H 4.272 -3.084 -0.761
C 1.324 -1.180 -0.540
H -2.907 3.034 1.337
O -0.630 0.265 -0.886
C 0.014 -0.702 -0.058
H -0.651 -1.461 0.341
P -1.370 1.194 1.691
H 0.727 1.306 0.360
H -2.347 2.385 -0.221
H -1.294 3.434 0.753
H 1.773 0.204 -2.120
H -3.630 0.384 1.802
C 3.320 -1.341 -1.711
H 4.064 -1.083 -2.448
H -2.875 -0.141 0.283
S 2.091 -2.539 0.180
C 2.093 -0.644 -1.535
H -2.503 -0.964 1.822
C -2.717 -0.005 1.353

Bonds of each atom but hydrogen, with their lengths:
C1: H6 1.089, P10 1.838, H12 1.090, H13 1.089
C2: O7 1.443, C8 1.472, P10 1.832, H11 1.087
C3: H4 1.076, C16 1.366, S19 1.713
C5: C8 1.475, S19 1.719, C20 1.367
O7: C2 1.443, C8 1.427
C8: C2 1.472, C5 1.475, O7 1.427, H9 1.085
P10: C1 1.838, C2 1.832, C22 1.835
C16: C3 1.366, H17 1.079, C20 1.422
S19: C3 1.713, C5 1.719
C20: C5 1.367, H14 1.079, C16 1.422
C22: P10 1.835, H15 1.089, H18 1.090, H21 1.089

Aromatic bonds: C3:C16, C3:S19, C5:S19, C5:C20, C16:C20

SMILES: CP(C)[C@@H]1O[C@H]1c1cccs1

Atoms in the order of the SMILES: C22, P10, C1, C2, O7, C8, C5, C20, C16, C3, S19

26
C10H8F2N2O4
H 1.954 -2.118 -2.706
N -0.615 0.002 3.036
C 1.790 -0.543 -1.238
H -0.416 2.026 -1.407
H 0.990 2.300 0.465
C 1.123 0.628 -0.873
C 1.496 1.339 0.405
C 1.121 0.485 1.591
H -1.796 -1.198 4.850
C -2.459 -0.453 4.419
O 0.701 -2.403 -4.716
C -1.817 0.309 3.307
C 0.438 -0.692 -3.195
F -3.576 -1.061 3.952
H -2.386 1.072 2.786
O 1.794 -0.361 2.090
C 1.452 -1.212 -2.404
F -2.850 0.414 5.385
H 2.573 1.493 0.455
C -0.245 0.463 -2.859
C 0.106 1.121 -1.687
H 2.571 -0.933 -0.599
O -0.159 0.808 1.979
O -0.835 -0.925 -5.102
N 0.073 -1.394 -4.433
H -1.027 0.830 -3.504

Bonds of each atom but hydrogen, with their lengths:
N2: C12 1.270, O23 1.405
C3: C6 1.396, C17 1.386, H22 1.082
C6: C3 1.396, C7 1.509, C21 1.393
C7: H5 1.088, C6 1.509, C8 1.509, H19 1.089
C8: C7 1.509, O16 1.191, O23 1.376
C10: H9 1.086, C12 1.493, F14 1.355, F18 1.356
O11: N25 1.222
C12: N2 1.270, C10 1.493, H15 1.085
C13: C17 1.387, C20 1.383, N25 1.469
F14: C10 1.355
O16: C8 1.191
C17: H1 1.079, C3 1.386, C13 1.387
F18: C10 1.356
C20: C13 1.383, C21 1.389, H26 1.078
C21: H4 1.082, C6 1.393, C20 1.389
O23: N2 1.405, C8 1.376
O24: N25 1.221
N25: O11 1.222, C13 1.469, O24 1.221

Double bonds: N2=C12, C8=O16, O24=N25
Aromatic bonds: C3:C6, C3:C17, C6:C21, C13:C17, C13:C20, C20:C21

N2=C12 E: O23 and C10 on opposite sides

SMILES: O=C(Cc1ccc([N+](=O)[O-])cc1)O/N=C/C(F)F

Atoms in the order of the SMILES: O16, C8, C7, C6, C21, C20, C13, N25, O24, O11, C17, C3, O23, N2, C12, C10, F18, F14

24
C6H13NO2S2
S -0.659 0.834 -2.481
C 1.706 -1.432 1.281
O 1.521 -0.211 0.593
C 2.108 -0.203 -0.695
H -1.806 -0.484 1.973
H 2.003 0.813 -1.066
H -3.521 -0.484 1.496
C -2.660 0.140 1.716
H 1.905 -1.003 -2.670
H 1.657 -2.208 -1.407
O -3.284 1.568 -0.100
C -0.685 1.899 -0.949
H -2.906 0.769 2.570
N -1.071 1.224 0.236
H -1.413 2.673 -1.183
C -2.393 1.027 0.527
H 1.116 -2.238 0.838
C 1.474 -1.168 -1.683
H 3.177 -0.429 -0.613
H -0.378 0.611 0.640
S -0.332 -1.038 -1.792
H 0.303 2.329 -0.822
H 2.761 -1.718 1.285
H 1.376 -1.274 2.303

Bonds of each atom but hydrogen, with their lengths:
S1: C12 1.866, S21 2.021
C2: O3 1.414, H17 1.093, H23 1.093, H24 1.086
O3: C2 1.414, C4 1.415
C4: O3 1.415, H6 1.087, C18 1.520, H19 1.096
C8: H5 1.088, H7 1.086, H13 1.089, C16 1.507
O11: C16 1.216
C12: S1 1.866, N14 1.417, H15 1.088, H22 1.085
N14: C12 1.417, C16 1.368, H20 1.010
C16: C8 1.507, O11 1.216, N14 1.368
C18: C4 1.520, H9 1.090, H10 1.091, S21 1.814
S21: S1 2.021, C18 1.814

Double bond: O11=C16

SMILES: COCCSSCNC(C)=O

Atoms in the order of the SMILES: C2, O3, C4, C18, S21, S1, C12, N14, C16, C8, O11

17
C5H10FN
C -0.196 1.879 -1.830
C -0.636 -0.306 0.608
N -0.125 -0.171 -0.545
H 2.088 -0.737 1.018
C 0.069 -1.008 1.725
H 1.370 -2.263 0.545
F -0.246 2.709 -0.718
H -1.628 0.102 0.837
H 0.138 -0.306 2.560
C 1.441 -1.543 1.357
H -0.582 -1.814 2.077
C -0.894 0.579 -1.516
H 0.852 1.708 -2.067
H -0.688 2.399 -2.651
H -1.913 0.795 -1.173
H -0.954 0.001 -2.440
H 1.904 -2.026 2.215

Bonds of each atom but hydrogen, with their lengths:
C1: F7 1.389, C12 1.509, H13 1.088, H14 1.089
C2: N3 1.268, C5 1.496, H8 1.097
N3: C2 1.268, C12 1.448
C5: C2 1.496, H9 1.093, C10 1.518, H11 1.094
F7: C1 1.389
C10: H4 1.088, C5 1.518, H6 1.088, H17 1.088
C12: C1 1.509, N3 1.448, H15 1.097, H16 1.092

Double bond: C2=N3

C2=N3 E: C5 and C12 on opposite sides

SMILES: CC/C=N/CCF

Atoms in the order of the SMILES: C10, C5, C2, N3, C12, C1, F7